# Geometry of NNc1nc(CCS(N)(=O)=O)n[nH]1, C4H10N6O2S, computed (gas phase, Å, at the energy minimum)

Rotational constants (GHz): 1.539, 0.426, 0.400

23
NNc1nc(CCS(N)(=O)=O)n[nH]1
N -0.678 2.633 2.875
N -1.098 2.647 1.525
C -0.364 1.803 0.722
N -0.744 1.341 -0.451
C 0.341 0.612 -0.839
C 0.345 -0.232 -2.064
C -0.519 -1.487 -1.908
S -0.146 -2.447 -0.458
N 1.496 -2.434 -0.463
O -0.539 -3.802 -0.689
O -0.656 -1.737 0.675
N 1.351 0.608 0.010
N 0.872 1.390 1.022
H -1.210 1.957 3.412
H -0.833 3.552 3.261
H -2.088 2.538 1.362
H 1.368 -0.519 -2.293
H -0.050 0.343 -2.900
H -1.572 -1.232 -1.799
H -0.389 -2.156 -2.756
H 1.867 -1.629 0.030
H 1.851 -3.321 -0.134
H 1.393 1.571 1.859